# Conformers, calculated (gas phase, atoms numbered as in the SMILES, hydrogens last, ±0.004 eV)

## O=C1NC(=O)[C@@H](c2cccs2)[C@@H]1[C@H]1CO1

{"conformer": "1", "shape": "C4-C6-C7-C8 -104°; C6-C12-C13-C14 -139°", "delta_e_ev": 0.000}
{"conformer": "2", "shape": "C4-C6-C7-C8 4°; C6-C12-C13-C14 -36°", "delta_e_ev": 0.034}
{"conformer": "3", "shape": "C4-C6-C7-C8 -121°; C6-C12-C13-C14 -31°", "delta_e_ev": 0.038}
{"conformer": "4", "shape": "C4-C6-C7-C8 42°; C6-C12-C13-C14 85°", "delta_e_ev": 0.099}

## O=C1NC(=O)[C@@H](c2cccs2)[C@H]1[C@@H]1CO1

{"conformer": "1", "shape": "C4-C6-C7-C8 33°; C6-C12-C13-C14 144°", "delta_e_ev": 0.000}
{"conformer": "2", "shape": "C4-C6-C7-C8 -146°; C6-C12-C13-C14 147°", "delta_e_ev": 0.037}
{"conformer": "3", "shape": "C4-C6-C7-C8 22°; C6-C12-C13-C14 -99°", "delta_e_ev": 0.108}

## O=C1NC(=O)[C@@H](c2cccs2)[C@H]1[C@H]1CO1

{"conformer": "1", "shape": "C4-C6-C7-C8 -143°; C6-C12-C13-C14 -147°", "delta_e_ev": 0.000}
{"conformer": "2", "shape": "C4-C6-C7-C8 27°; C6-C12-C13-C14 -151°", "delta_e_ev": 0.006}
{"conformer": "3", "shape": "C4-C6-C7-C8 23°; C6-C12-C13-C14 97°", "delta_e_ev": 0.103}
{"conformer": "4", "shape": "C4-C6-C7-C8 -124°; C6-C12-C13-C14 117°", "delta_e_ev": 0.103}
{"conformer": "5", "shape": "C4-C6-C7-C8 -150°; C6-C12-C13-C14 98°", "delta_e_ev": 0.117}

## O=C1NC(=O)[C@@H](c2ccncc2)[C@@H]1[C@@H]1CO1

{"conformer": "1", "shape": "C4-C6-C7-C8 66°; C6-C13-C14-C15 36°", "delta_e_ev": 0.000}
{"conformer": "2", "shape": "C4-C6-C7-C8 171°; C6-C13-C14-C15 151°", "delta_e_ev": 0.037}
{"conformer": "3", "shape": "C4-C6-C7-C8 49°; C6-C13-C14-C15 -114°", "delta_e_ev": 0.172}

## O=C1NC(=O)[C@@H](c2ccncc2)[C@@H]1[C@H]1CO1

{"conformer": "1", "shape": "C4-C6-C7-C8 44°; C6-C13-C14-C15 -136°", "delta_e_ev": 0.000}
{"conformer": "2", "shape": "C4-C6-C7-C8 -168°; C6-C13-C14-C15 -36°", "delta_e_ev": 0.015}
{"conformer": "3", "shape": "C4-C6-C7-C8 50°; C6-C13-C14-C15 84°", "delta_e_ev": 0.090}
{"conformer": "4", "shape": "C4-C6-C7-C8 -141°; C6-C13-C14-C15 85°", "delta_e_ev": 0.090}

## O=C1NC(=O)[C@@H](c2ccncc2)[C@H]1[C@H]1CO1

{"conformer": "1", "shape": "C4-C6-C7-C8 23°; C6-C13-C14-C15 -148°", "delta_e_ev": 0.000}
{"conformer": "2", "shape": "C4-C6-C7-C8 -155°; C6-C13-C14-C15 -41°", "delta_e_ev": 0.105}
{"conformer": "3", "shape": "C4-C6-C7-C8 58°; C6-C13-C14-C15 116°", "delta_e_ev": 0.124}